## Isomers of C9H8ClFO2, computed (isolated molecules, 298.15 K, ±2 kJ/mol)

| isomer | relative enthalpy (kJ/mol) |
| --- | --- |
| O=C(O)C[C@H](F)c1ccc(Cl)cc1 | 0.0 |
| CCOC(=O)c1ccc(F)cc1Cl | 50.3 |
| O=C(CF)OCc1ccc(Cl)cc1 | 67.3 |
| O=C(Cc1ccc(F)cc1)[C@H](O)Cl | 71.1 |
| O=C(CCl)[C@H](O)c1ccc(F)cc1 | 89.6 |